**Binding of pairs of molecules (calculated, gas phase, best geometry found, against the relaxed molecules far apart, from a machine-learned potential, ±0.1 kcal/mol)**

pair            interaction energy (kcal/mol)
CC#CCO with CC  -2.4